Geometry, calculated (isolated molecules, Å, at the energy minimum):

C=C/C=C(/C(=O)Br)c1cccs1, C9H7BrOS

Rotational constants (GHz): 0.704, 0.518, 0.336

19
C=C/C=C(/C(=O)Br)c1cccs1 C9H7BrOS
C -1.1415 0.0937 0.1725
H 2.5317 3.1854 -0.9325
Br -2.7644 2.0047 -1.2982
H 2.3270 1.3264 -2.7768
C 1.8206 2.3775 -0.9616
H 1.1954 -1.1193 0.8796
H 1.3577 -3.1142 2.2963
H -0.4843 -3.1618 2.4463
H 0.3624 -0.3461 -2.2266
C -0.0162 0.8070 -0.4488
C 0.3056 -1.5921 1.2743
S 0.6654 2.2049 0.2866
C -0.9735 -1.0040 0.9442
C -2.5490 0.5342 -0.0279
C 0.3998 -2.6832 2.0471
C 1.6945 1.3987 -1.9061
O -3.5098 0.0702 0.4930
C 0.6403 0.4944 -1.6087
H -1.8619 -1.4763 1.3474

C=C/C=C(\C(=O)Br)c1cccs1, C9H7BrOS

Rotational constants (GHz): 0.658, 0.525, 0.338

19
C=C/C=C(\C(=O)Br)c1cccs1 C9H7BrOS
C -0.8101 -2.6671 2.4557
C 2.3432 1.4370 -1.7377
H -2.3324 -1.6371 1.4359
C 1.5183 0.4204 -1.1923
C -0.3659 -0.8267 0.9363
H 0.6897 -0.9729 1.1381
H 0.2488 -2.7658 2.6549
C -2.1085 0.4043 -0.2662
H 3.2842 1.2544 -2.2324
S 0.2998 2.6265 -0.7722
C 0.3658 0.9110 -0.6326
H 1.7415 -0.6350 -1.2331
H 2.2067 3.6279 -1.9030
O -3.0226 0.4237 0.4888
C -1.2710 -1.7310 1.6141
C -0.6796 0.1505 0.0537
C 1.8032 2.6828 -1.5820
Br -2.4323 0.6446 -2.1863
H -1.4788 -3.3476 2.9603

NC(=O)[C@@H]1C[C@@H](S[C@H](OC(F)(F)F)C2CCCC2)SN1, C11H17F3N2O2S2

Rotational constants (GHz): 0.529, 0.158, 0.137

37
NC(=O)[C@@H]1C[C@@H](S[C@H](OC(F)(F)F)C2CCCC2)SN1 C11H17F3N2O2S2
C -0.9991 -0.1577 0.0414
H -4.2616 -0.8488 -1.1304
N 5.3496 0.1030 2.2053
C -4.1228 1.2908 -1.3099
C -2.4292 -0.2180 -2.0854
O -1.8270 -1.2413 0.4987
H 6.2053 0.5570 2.4647
F -2.1097 -0.5184 2.5845
O 5.8181 0.3038 -0.0049
H 3.0287 -0.7610 -1.4992
H -1.1040 1.3646 -1.3947
S 0.5202 -0.8708 -0.6610
H -0.6992 0.4581 0.8916
C 5.0604 -0.0124 0.8929
H -2.0684 -1.2447 -2.0652
H -4.5071 -0.2937 -2.7867
H 2.1457 -1.3314 1.7297
S 1.8524 0.8667 1.4454
F -0.5151 -1.8934 2.1892
H 3.9141 -1.7220 0.4385
H 3.7120 0.7883 -1.0254
C -3.9421 -0.1161 -1.8734
C -2.9802 1.3944 -0.3003
H -2.7200 2.4197 -0.0412
N 2.7814 -0.5400 1.7235
C 3.0863 -0.0349 -0.6890
F -2.5598 -2.5541 2.0397
H 1.4176 1.3792 -0.8648
C -1.8024 0.6459 -0.9621
H -3.2689 0.8841 0.6201
H 4.6224 -0.0560 2.8786
H -2.1612 0.1990 -3.0559
H -5.0998 1.4578 -0.8594
C 1.6908 0.4780 -0.3189
C 3.7085 -0.6608 0.5867
H -3.9904 2.0273 -2.1059
C -1.7454 -1.5420 1.8030

CS(=O)(=O)c1cccc(C(=O)CF)c1, C9H9FO3S

Rotational constants (GHz): 1.063, 0.399, 0.318

23
CS(=O)(=O)c1cccc(C(=O)CF)c1 C9H9FO3S
C -0.1439 -0.9810 0.5272
H -0.1811 -0.3636 4.1828
C -0.7656 2.7319 -1.7246
F -0.2427 3.0341 -0.4801
O 0.1492 1.4984 -3.5106
H 0.2687 0.7575 2.8652
H -1.0691 0.9191 0.2089
H 1.8973 -2.6005 -1.6243
C -0.4082 0.1714 -0.2042
C 0.6841 -1.9820 0.0339
C -0.1055 1.5025 -2.3251
O -2.1236 -0.4617 2.1207
C 0.1713 0.3204 -1.4622
O -0.8128 -2.5513 2.4803
C 1.2583 -1.8268 -1.2250
H 1.4273 -0.5512 -2.9519
H -0.5931 3.5700 -2.3936
S -0.8753 -1.1647 2.1256
C 0.2335 -0.2817 3.1802
C 1.0009 -0.6844 -1.9679
H 1.2146 -0.7452 3.1325
H 0.8533 -2.8699 0.6264
H -1.8377 2.5586 -1.6142